Heats of reaction (computed, gas phase, 298.15 K, ±0.5 kcal/mol):

reaction,type,ΔH (kcal/mol)
FC(Cl)CC1CC1 + hydrogen chloride (Cl) → FCCC1CC1 + chlorine (ClCl),reverse of the chlorination of a saturated carbon,31.8
CC[SiH3] + fluoromethane (CF) → FCC[SiH3] + methane (C),reverse of the exchange of groups with methane,-6.6
O=[N+]([O-])c1cc(CCF)ccc1F + water (O) → FCCc1ccc(F)cc1 + nitric acid (O[N+](=O)[O-]),reverse of the nitration of the aromatic ring with nitric acid,23.3